**Computed conformers of C=C[C@H]1C[C@@H](O)CCC1=O (isolated molecules, atoms numbered as in the SMILES, hydrogens last, machine-learned potential, ±0.1 kcal/mol)**

conformer: shape | ΔE (kcal/mol)
1: C1-C2-C3-C4 110°; C4-C5-O6-H18 -57° | 0.00
2: C1-C2-C3-C4 111°; C4-C5-O6-H18 179° | 0.15
3: C1-C2-C3-C4 3°; C4-C5-O6-H18 -58° | 0.31
4: C1-C2-C3-C4 5°; C4-C5-O6-H18 178° | 0.34
5: C1-C2-C3-C4 120°; C4-C5-O6-H18 -56° | 0.73